**Reaction energies (computed, isolated molecules, 298.15 K, ±0.6 kcal/mol)**

reaction	heat of reaction (kcal/mol)
C#CCC(=S)C#C + C = C#CC + C#CCC=S	4.5
C#CCC(=S)C#C + [H][H] = C#CC(=S)CC=C	-42.2
C#CCC(=S)C#C + ClCl = C#CC(=S)C(Cl)C#C + Cl	-24.2
C#CCC(=S)C#C + [H][H] = C#CCC(=S)C=C	-44.9
Cc1ccncc1C + O[N+](=O)[O-] = Cc1cnc([N+](=O)[O-])cc1C + O	-29.7
Cc1ccncc1C + ClCl = Cc1ccncc1CCl + Cl	-26.8
Cc1ccncc1C + ClCl = Cc1cncc(Cl)c1C + Cl	-28.6
Cc1ccncc1C + ClCl = Cc1cnccc1CCl + Cl	-26.2